One bond to hydrogen stretched or pressed, calculated positions (Å) and forces (kcal/mol/Å, ±0.2). Atoms in the order of the SMILES, hydrogens last

molecule,bond,relaxed length (Å),length (Å),"force on H, away from its neighbour (kcal/mol/Å)",energy above the relaxed shape (kcal/mol)
C=C(/C=C/c1ccncc1)C(C)(C)C,C4–H18,1.085,1.192,-62.8,3.8
C=C[C@H](C)N/C=C\C(N)=O,N9–H21,1.002,1.303,-134.0,27.4
CC(=O)[C@H]1C[C@@H]1N(C)C,C8–H17,1.089,1.002,86.1,3.4
OB(O)[C@H]1C=CCC[C@H]1c1ccccc1,C7–H22,1.092,0.961,144.4,8.3
CC(=O)C[C@H]1CCC=C1c1ccc(Cl)cc1,C4–H21,1.096,1.206,-58.9,3.6
CP(C)(=O)CCCCC(N)=O,C5–H18,1.094,1.314,-88.2,11.9

# C=C(/C=C/c1ccncc1)C(C)(C)C

{"atoms": ["C", "C", "C", "C", "C", "C", "C", "N", "C", "C", "C", "C", "C", "C", "H", "H", "H", "H", "H", "H", "H", "H", "H", "H", "H", "H", "H", "H", "H", "H", "H"],
 "positions": [[-2.035, -1.395, -0.647], [-1.101, -0.956, 0.209], [-0.291, 0.226, -0.133], [0.169, 0.491, -1.365], [0.954, 1.668, -1.745], [1.132, 2.781, -0.919], [1.904, 3.843, -1.366], [2.502, 3.886, -2.561], [2.323, 2.826, -3.351], [1.569, 1.714, -2.996], [-0.823, -1.603, 1.558], [-1.203, -0.628, 2.68], [0.67, -1.934, 1.66], [-1.622, -2.887, 1.751], [-2.631, -2.272, -0.45], [-2.231, -0.86, -1.567], [-0.033, 0.898, 0.677], [-0.039, -0.295, -2.237], [0.667, 2.836, 0.055], [2.048, 4.71, -0.733], [2.805, 2.868, -4.319], [1.467, 0.889, -3.686], [-0.618, 0.289, 2.643], [-1.021, -1.096, 3.649], [-2.259, -0.364, 2.619], [0.963, -2.633, 0.876], [1.286, -1.041, 1.561], [0.887, -2.391, 2.626], [-1.39, -3.62, 0.978], [-2.695, -2.698, 1.736], [-1.374, -3.327, 2.718]],
 "forces": [[0.5, 0.7, 0.2], [-1.1, -0.3, -0.4], [-1.0, -2.9, -2.8], [-9.7, -37.6, -41.8], [-0.2, -1.3, -2.6], [-0.1, 0.2, 0.4], [0.0, -0.2, 0.3], [0.0, 0.2, 0.2], [-0.2, -0.3, -0.4], [0.7, 0.9, 0.3], [0.4, 0.1, 0.4], [-0.3, -0.6, 0.1], [0.0, -0.3, -0.7], [0.1, -0.6, 0.2], [0.0, 0.0, 0.1], [0.1, -0.3, 0.4], [0.3, 0.5, -0.1], [10.9, 41.3, 46.0], [0.0, 0.1, 0.1], [-0.1, -0.2, -0.2], [-0.1, -0.1, 0.1], [-0.3, -0.5, -0.1], [0.4, 0.4, 0.0], [0.1, 0.2, 0.0], [-0.2, 0.0, 0.0], [0.0, 0.1, 0.3], [0.0, 0.2, 0.1], [-0.1, 0.0, 0.2], [0.0, 0.2, 0.1], [-0.3, 0.1, -0.1], [0.1, 0.1, -0.2]]}

# C=C[C@H](C)N/C=C\C(N)=O

{"atoms": ["C", "C", "C", "C", "N", "C", "C", "C", "N", "O", "H", "H", "H", "H", "H", "H", "H", "H", "H", "H", "H", "H"],
 "positions": [[-2.056, -1.28, -0.208], [-1.468, -1.202, -1.4], [-0.144, -0.531, -1.668], [0.855, -1.523, -2.249], [0.423, 0.093, -0.494], [0.032, 1.308, -0.071], [0.27, 1.842, 1.157], [0.922, 1.072, 2.2], [1.111, 1.709, 3.397], [1.315, -0.088, 2.048], [-1.608, -0.841, 0.673], [-3.001, -1.79, -0.089], [-1.941, -1.654, -2.266], [-0.311, 0.263, -2.403], [1.777, -1.017, -2.526], [0.441, -2.015, -3.128], [1.086, -2.291, -1.51], [0.848, -0.483, 0.226], [-0.5, 1.899, -0.81], [-0.047, 2.854, 1.352], [0.444, 2.796, 3.664], [1.397, 1.134, 4.167]],
 "forces": [[-0.1, -0.2, -0.4], [-0.2, -0.3, -0.5], [0.1, 0.2, 0.6], [-0.4, -0.7, -0.2], [0.5, -1.5, -0.3], [-0.4, 1.9, -0.2], [0.0, -0.1, -1.1], [-7.8, 7.4, -2.0], [-58.4, 105.6, 21.1], [2.1, -0.7, 3.0], [0.0, 0.1, 0.2], [0.1, 0.0, 0.0], [0.2, 0.2, 0.4], [0.0, 0.1, -0.1], [0.1, 0.0, -0.1], [0.3, 0.4, 0.5], [-0.1, 0.2, -0.2], [0.0, 0.1, -0.5], [0.2, -0.4, 0.4], [0.2, -0.6, -0.2], [66.5, -113.4, -26.3], [-2.7, 1.6, 5.9]]}

# CC(=O)[C@H]1C[C@@H]1N(C)C

{"atoms": ["C", "C", "O", "C", "C", "C", "N", "C", "C", "H", "H", "H", "H", "H", "H", "H", "H", "H", "H", "H", "H", "H"],
 "positions": [[-1.494, -2.75, 1.075], [-0.226, -1.94, 1.017], [0.872, -2.459, 1.045], [-0.384, -0.469, 0.913], [0.702, 0.397, 1.526], [0.619, 0.271, 0.053], [0.133, 1.387, -0.696], [-0.445, 0.948, -1.955], [1.201, 2.347, -0.926], [-2.101, -2.551, 0.191], [-1.257, -3.808, 1.134], [-2.081, -2.449, 1.943], [-1.387, -0.068, 0.912], [1.493, -0.137, 2.03], [0.374, 1.329, 1.958], [1.363, -0.37, -0.421], [-0.809, 1.74, -2.449], [0.29, 0.444, -2.599], [-1.262, 0.256, -1.757], [1.605, 2.677, 0.029], [0.803, 3.211, -1.456], [2.022, 1.923, -1.523]],
 "forces": [[0.2, -0.8, -0.1], [-1.0, 1.0, 0.1], [0.7, -0.6, 0.1], [0.2, -0.3, -0.4], [0.2, -0.2, -0.1], [0.3, 0.3, 0.7], [0.4, -1.3, 1.5], [29.1, -64.7, 39.1], [0.3, 0.0, -0.1], [0.2, 0.1, 0.0], [-0.2, 0.5, 0.0], [0.0, 0.0, 0.0], [0.0, 0.0, 0.1], [-0.2, 0.1, 0.0], [0.1, 0.1, 0.1], [0.0, 0.0, -0.1], [-31.2, 68.2, -42.3], [0.3, -1.3, 0.9], [0.8, -1.3, 0.5], [-0.1, 0.2, -0.2], [0.0, 0.1, 0.1], [-0.1, -0.1, 0.0]]}

# OB(O)[C@H]1C=CCC[C@H]1c1ccccc1

{"atoms": ["O", "B", "O", "C", "C", "C", "C", "C", "C", "C", "C", "C", "C", "C", "C", "H", "H", "H", "H", "H", "H", "H", "H", "H", "H", "H", "H", "H", "H", "H"],
 "positions": [[2.041, 1.434, 0.773], [0.753, 1.846, 0.636], [0.589, 3.095, 0.121], [-0.504, 0.941, 1.05], [-1.755, 1.769, 1.152], [-2.709, 1.783, 0.215], [-2.656, 0.947, -1.031], [-1.288, 0.303, -1.242], [-0.746, -0.241, 0.076], [0.479, -1.115, -0.055], [0.857, -1.916, 1.028], [2.0, -2.702, 0.977], [2.792, -2.705, -0.168], [2.426, -1.919, -1.252], [1.28, -1.13, -1.195], [2.11, 0.519, 1.049], [-0.342, 3.323, 0.061], [-0.286, 0.521, 2.038], [-1.867, 2.399, 2.027], [-3.585, 2.405, 0.361], [-3.426, 0.172, -0.966], [-2.889, 1.485, -1.792], [-0.594, 1.048, -1.643], [-1.362, -0.495, -1.983], [-1.535, -0.857, 0.524], [0.238, -1.926, 1.918], [2.271, -3.316, 1.825], [3.683, -3.316, -0.212], [3.035, -1.912, -2.146], [1.022, -0.516, -2.046]],
 "forces": [[0.1, 0.1, -0.1], [-0.2, -0.2, 0.1], [0.1, 0.1, 0.0], [0.0, -0.1, -0.1], [-0.8, 0.2, -0.2], [0.7, -0.9, 2.2], [32.4, -77.4, 108.7], [0.6, -1.1, 2.0], [-0.1, -0.5, 0.2], [0.1, 0.1, -0.1], [-0.7, 0.0, 0.2], [1.0, -0.3, -0.5], [-0.1, -0.4, 0.7], [0.5, 0.1, -0.5], [0.0, 0.0, -0.1], [0.0, -0.1, 0.1], [0.0, 0.0, 0.0], [0.0, 0.0, 0.0], [0.2, 0.3, 0.1], [0.4, 0.0, -0.1], [0.7, -1.6, 2.1], [-34.4, 81.1, -114.4], [-0.3, 0.1, -0.1], [0.0, -0.1, -0.1], [0.4, 0.2, -0.3], [0.1, 0.0, -0.1], [-0.1, 0.0, 0.0], [-0.3, 0.3, 0.0], [-0.2, 0.0, 0.3], [-0.1, 0.0, -0.1]]}

# CC(=O)C[C@H]1CCC=C1c1ccc(Cl)cc1

{"atoms": ["C", "C", "O", "C", "C", "C", "C", "C", "C", "C", "C", "C", "C", "Cl", "C", "C", "H", "H", "H", "H", "H", "H", "H", "H", "H", "H", "H", "H", "H", "H", "H"],
 "positions": [[-0.626, 0.204, 4.028], [-1.185, 0.528, 2.667], [-2.341, 0.856, 2.512], [-0.223, 0.407, 1.504], [-0.79, 0.914, 0.183], [-0.893, 2.45, 0.123], [0.384, 2.92, -0.596], [0.799, 1.699, -1.367], [0.163, 0.594, -0.952], [0.384, -0.777, -1.432], [-0.581, -1.77, -1.234], [-0.386, -3.07, -1.687], [0.793, -3.389, -2.341], [1.054, -5.007, -2.897], [1.776, -2.428, -2.547], [1.568, -1.136, -2.089], [-1.411, 0.256, 4.775], [0.167, 0.91, 4.277], [-0.179, -0.791, 4.023], [0.702, 0.937, 1.754], [0.087, -0.755, 1.419], [-1.772, 0.464, 0.043], [-1.762, 2.722, -0.475], [-1.025, 2.893, 1.108], [0.206, 3.785, -1.233], [1.17, 3.208, 0.11], [1.547, 1.725, -2.148], [-1.505, -1.529, -0.729], [-1.139, -3.828, -1.532], [2.695, -2.698, -3.047], [2.345, -0.399, -2.229]],
 "forces": [[0.8, 0.1, -0.2], [1.7, -3.1, -0.5], [-0.4, 0.4, -0.5], [12.1, -50.0, -3.8], [0.1, -2.5, -0.4], [0.3, -0.1, -0.4], [0.1, -0.9, 1.1], [0.5, 0.9, -0.2], [-0.2, -0.6, 0.2], [-0.3, -0.1, 0.2], [0.4, -0.1, -0.5], [-0.2, 0.6, 0.5], [0.6, 0.1, -0.5], [-0.1, -0.1, -0.1], [-0.4, 0.2, 0.5], [0.0, -0.4, -0.3], [-0.4, 0.0, 0.4], [-0.2, 0.0, 0.0], [-0.1, 0.2, 0.0], [1.0, -2.0, -0.1], [-15.1, 56.7, 4.6], [0.2, 0.2, 0.0], [0.4, -0.2, 0.4], [0.0, 0.4, 0.3], [-0.2, 0.6, -0.6], [-0.2, 0.0, -0.3], [-0.1, -0.1, 0.1], [-0.1, 0.1, 0.2], [-0.2, -0.2, 0.0], [0.1, 0.0, -0.2], [0.0, 0.1, 0.1]]}

# CP(C)(=O)CCCCC(N)=O

{"atoms": ["C", "P", "C", "O", "C", "C", "C", "C", "C", "N", "O", "H", "H", "H", "H", "H", "H", "H", "H", "H", "H", "H", "H", "H", "H", "H", "H"],
 "positions": [[2.465, -2.044, -0.685], [0.956, -1.08, -0.524], [0.504, -0.692, -2.226], [-0.106, -1.792, 0.231], [1.499, 0.476, 0.234], [0.456, 1.271, 1.029], [-0.695, 1.881, 0.224], [-1.898, 0.958, 0.008], [-2.528, 0.59, 1.339], [-2.345, -0.695, 1.72], [-3.142, 1.411, 2.001], [2.251, -2.951, -1.248], [3.245, -1.478, -1.194], [2.81, -2.324, 0.31], [0.161, -1.605, -2.711], [1.362, -0.297, -2.768], [-0.3, 0.04, -2.248], [2.03, 1.222, -0.708], [2.314, 0.201, 0.91], [0.995, 2.079, 1.524], [0.057, 0.637, 1.823], [-1.063, 2.757, 0.76], [-0.325, 2.236, -0.741], [-1.63, 0.054, -0.534], [-2.657, 1.491, -0.564], [-2.666, -0.95, 2.637], [-1.661, -1.272, 1.244]],
 "forces": [[0.7, -0.1, 0.9], [0.9, 1.5, -5.0], [-0.7, -0.9, -0.3], [0.9, 1.1, 0.6], [29.3, 44.0, -52.2], [2.1, 3.0, -5.0], [-0.7, -0.1, 0.5], [0.1, -0.2, -0.2], [0.4, -0.1, -0.9], [-0.5, -0.1, 1.0], [-0.2, 0.1, 0.5], [-0.2, 0.1, 0.1], [-0.3, 0.0, 0.2], [-0.1, 0.0, -0.6], [-0.1, 0.0, 0.1], [0.1, 0.1, 0.2], [0.1, 0.0, 0.0], [-34.9, -50.7, 63.2], [1.8, 2.9, -3.1], [0.0, 0.1, 0.3], [0.6, -1.2, -0.3], [0.0, 0.1, 0.0], [0.4, -0.2, 0.2], [-0.2, 0.4, 0.2], [0.1, -0.1, 0.1], [0.3, 0.0, -0.6], [-0.1, 0.1, 0.0]]}